Computed enthalpies of isomers of C7H11F3N2O (isolated molecules, 298.15 K, ±0.01 eV):

| isomer | ΔH relative to the lowest isomer listed (eV) |
| --- | --- |
| N[C@H]1CC[C@@H](C=O)[C@H](C(F)(F)F)N1 | 0.000 |
| N[C@H]1CC[C@H](C=O)[C@@H](C(F)(F)F)N1 | 0.014 |
| N[C@H]1CC[C@@H](C=O)[C@@H](C(F)(F)F)N1 | 0.034 |
| N[C@H]1CC[C@H](C=O)[C@H](C(F)(F)F)N1 | 0.056 |